Reaction energies (calculated, gas phase, 298.15 K, machine-learned potential, ±0.8 kcal/mol)

reaction: type; heat of reaction (kcal/mol); ΔG (kcal/mol)
C=Cc1ccc2c(C(N)=O)c[nH]c2c1 + chlorine (ClCl) = C=Cc1cc(Cl)c2c(C(N)=O)c[nH]c2c1 + hydrogen chloride (Cl): chlorination of the aromatic ring; -27.2; -26.5
C=Cc1ccc2c(C(N)=O)c[nH]c2c1 + hydrogen ([H][H]) = CCc1ccc2c(C(N)=O)c[nH]c2c1: hydrogenation of the C=C bond; -28.1; -19.7
C=Cc1ccc2c(C(N)=O)c[nH]c2c1 + nitric acid (O[N+](=O)[O-]) = C=Cc1cc([N+](=O)[O-])c2c(C(N)=O)c[nH]c2c1 + water (O): nitration of the aromatic ring with nitric acid; -25.4; -23.5
C=Cc1ccc2c(C(N)=O)c[nH]c2c1 + water (O) = C=Cc1ccc2c(C(=O)O)c[nH]c2c1 + ammonia (N): hydrolysis of the C(=O)-N bond; -1.3; -1.2
C=Cc1ccc2c(C(N)=O)c[nH]c2c1 + water (O) = CC(O)c1ccc2c(C(N)=O)c[nH]c2c1: addition of water to the C=C bond; -10.1; 1.2
C=Cc1ccc2c(C(N)=O)c[nH]c2c1 + hydrogen bromide (Br) = NC(=O)c1c[nH]c2cc(CCBr)ccc12: addition of hydrogen bromide to the C=C bond; -15.1; -4.4
C=Cc1ccc2c(C(N)=O)c[nH]c2c1 + hydrogen bromide (Br) = CC(Br)c1ccc2c(C(N)=O)c[nH]c2c1: addition of hydrogen bromide to the C=C bond; -16.5; -5.4
C=Cc1ccc2c(C(N)=O)c[nH]c2c1 + nitric acid (O[N+](=O)[O-]) = C=Cc1ccc2c(C(N)=O)c([N+](=O)[O-])[nH]c2c1 + water (O): nitration of the aromatic ring with nitric acid; -27.9; -26.1
C=Cc1ccc2c(C)c[nH]c2c1 + hydrogen bromide (Br) = Cc1c[nH]c2cc(CCBr)ccc12: addition of hydrogen bromide to the C=C bond; -15.4; -4.7
C=Cc1ccc2c(C)c[nH]c2c1 + water (O) = Cc1c[nH]c2cc(C(C)O)ccc12: addition of water to the C=C bond; -10.1; 1.2
C=Cc1ccc2c(C)c[nH]c2c1 + hydrogen chloride (Cl) = Cc1c[nH]c2cc(CCCl)ccc12: addition of hydrogen chloride to the C=C bond; -13.2; -2.7
C=Cc1ccc2c(C)c[nH]c2c1 + nitric acid (O[N+](=O)[O-]) = C=Cc1ccc2c(C)c([N+](=O)[O-])[nH]c2c1 + water (O): nitration of the aromatic ring with nitric acid; -31.3; -29.8
C=Cc1ccc2c(C)c[nH]c2c1 + chlorine (ClCl) = C=Cc1cc2[nH]cc(C)c2cc1Cl + hydrogen chloride (Cl): chlorination of the aromatic ring; -28.7; -28.0
C=Cc1ccc2c(C)c[nH]c2c1 + bromine (BrBr) = Cc1c[nH]c2cc(C(Br)CBr)ccc12: addition of bromine to the C=C bond; -27.3; -15.5
C=Cc1ccc2c(C)c[nH]c2c1 + nitric acid (O[N+](=O)[O-]) = C=Cc1cc2[nH]cc(C)c2cc1[N+](=O)[O-] + water (O): nitration of the aromatic ring with nitric acid; -28.4; -26.6
C=Cc1ccc2c(C)c[nH]c2c1 + hydrogen bromide (Br) = Cc1c[nH]c2cc(C(C)Br)ccc12: addition of hydrogen bromide to the C=C bond; -16.8; -5.8
C=Cc1ccc2c(C=O)c[nH]c2c1 + methane (C) = ethylene (C=C) + Cc1ccc2c(C=O)c[nH]c2c1: exchange of groups with methane; 7.1; 5.7
C=Cc1ccc2c(C=O)c[nH]c2c1 + hydrogen peroxide (OO) = C=Cc1ccc2c(C(=O)O)c[nH]c2c1 + water (O): oxidation of the C(=O)-H group with hydrogen peroxide; -87.4; -86.1
C=Cc1ccc2c(C=O)c[nH]c2c1 + nitric acid (O[N+](=O)[O-]) = C=Cc1ccc2c(C=O)c[nH]c2c1[N+](=O)[O-] + water (O): nitration of the aromatic ring with nitric acid; -29.1; -27.0
C=Cc1ccc2c(C=O)c[nH]c2c1 + nitric acid (O[N+](=O)[O-]) = C=Cc1cc2[nH]cc(C=O)c2cc1[N+](=O)[O-] + water (O): nitration of the aromatic ring with nitric acid; -26.0; -24.5
C=Cc1ccc2c(C=O)c[nH]c2c1 + water (O) = O=Cc1c[nH]c2cc(CCO)ccc12: addition of water to the C=C bond; -7.6; 3.7
C=Cc1ccc2c(C=O)c[nH]c2c1 + water (O) = C=Cc1ccc2c(C(O)O)c[nH]c2c1: hydration of the carbonyl group; -1.8; 9.3
C=Cc1ccc2c(C=O)c[nH]c2c1 + chlorine (ClCl) = C=Cc1ccc2c(C=O)c(Cl)[nH]c2c1 + hydrogen chloride (Cl): chlorination of the aromatic ring; -26.9; -26.4
C=Cc1ccc2c(C=O)c[nH]c2c1 + hydrogen chloride (Cl) = CC(Cl)c1ccc2c(C=O)c[nH]c2c1: addition of hydrogen chloride to the C=C bond; -14.1; -3.2
C=Cc1ccc2c(CC)c[nH]c2c1 + hydrogen chloride (Cl) = CCc1c[nH]c2cc(CCCl)ccc12: addition of hydrogen chloride to the C=C bond; -13.2; -2.6
C=Cc1ccc2c(CC)c[nH]c2c1 + hydrogen chloride (Cl) = CCc1c[nH]c2cc(C(C)Cl)ccc12: addition of hydrogen chloride to the C=C bond; -14.4; -3.5
C=Cc1ccc2c(CC)c[nH]c2c1 + chlorine (ClCl) = C=Cc1ccc2c(C(C)Cl)c[nH]c2c1 + hydrogen chloride (Cl): chlorination of a saturated carbon; -30.9; -29.8
C=Cc1ccc2c(CC)c[nH]c2c1 + hydrogen bromide (Br) = CCc1c[nH]c2cc(CCBr)ccc12: addition of hydrogen bromide to the C=C bond; -15.4; -4.7
C=Cc1ccc2c(CC)c[nH]c2c1 + nitric acid (O[N+](=O)[O-]) = C=Cc1ccc2c(CC)c([N+](=O)[O-])[nH]c2c1 + water (O): nitration of the aromatic ring with nitric acid; -31.6; -29.8
C=Cc1ccc2c(CC)c[nH]c2c1 + chlorine (ClCl) = C=Cc1ccc2c(CCCl)c[nH]c2c1 + hydrogen chloride (Cl): chlorination of a saturated carbon; -29.6; -29.0
C=Cc1ccc2c(CC)c[nH]c2c1 + water (O) = CCc1c[nH]c2cc(C(C)O)ccc12: addition of water to the C=C bond; -9.9; 1.4
C=Cc1ccc2c(CC)c[nH]c2c1 + hydrogen bromide (Br) = CCc1c[nH]c2cc(C(C)Br)ccc12: addition of hydrogen bromide to the C=C bond; -16.6; -5.5
C=Cc1ccc2c(CO)c[nH]c2c1 + methane (C) = ethylene (C=C) + Cc1ccc2c(CO)c[nH]c2c1: exchange of groups with methane; 7.0; 5.7
C=Cc1ccc2c(CO)c[nH]c2c1 + chlorine (ClCl) = C=Cc1ccc2c(C(O)Cl)c[nH]c2c1 + hydrogen chloride (Cl): chlorination of a saturated carbon; -33.9; -32.7
C=Cc1ccc2c(CO)c[nH]c2c1 + methane (C) = C=Cc1ccc2c(C)c[nH]c2c1 + methanol (CO): exchange of groups with methane; 5.2; 3.2
C=Cc1ccc2c(CO)c[nH]c2c1 + nitric acid (O[N+](=O)[O-]) = C=Cc1cc2[nH]cc(CO)c2cc1[N+](=O)[O-] + water (O): nitration of the aromatic ring with nitric acid; -27.3; -25.7
C=Cc1ccc2c(CO)c[nH]c2c1 = C=Cc1ccc2c(C=O)c[nH]c2c1 + hydrogen ([H][H]): loss of hydrogen from the alcohol; 11.9; 3.8
C=Cc1ccc2c(CO)c[nH]c2c1 + hydrogen ([H][H]) = CCc1ccc2c(CO)c[nH]c2c1: hydrogenation of the C=C bond; -28.1; -19.5
C=Cc1ccc2c(CO)c[nH]c2c1 + hydrogen bromide (Br) = CC(Br)c1ccc2c(CO)c[nH]c2c1: addition of hydrogen bromide to the C=C bond; -16.7; -5.6
C=Cc1ccc2c(CO)c[nH]c2c1 + 1,3-butadiene (C=CC=C) = OCc1c[nH]c2cc(C3CC=CCC3)ccc12: Diels-Alder reaction with 1,3-butadiene; -37.4; -22.4
C=Cc1ccc2c(Cl)c[nH]c2c1 + hydrogen bromide (Br) = CC(Br)c1ccc2c(Cl)c[nH]c2c1: addition of hydrogen bromide to the C=C bond; -16.3; -5.3
C=Cc1ccc2c(Cl)c[nH]c2c1 + 1,3-butadiene (C=CC=C) = Clc1c[nH]c2cc(C3CC=CCC3)ccc12: Diels-Alder reaction with 1,3-butadiene; -37.2; -22.3
C=Cc1ccc2c(Cl)c[nH]c2c1 + chlorine (ClCl) = C=Cc1ccc2c(Cl)c[nH]c2c1Cl + hydrogen chloride (Cl): chlorination of the aromatic ring; -29.6; -29.0
C=Cc1ccc2c(Cl)c[nH]c2c1 + hydrogen bromide (Br) = Clc1c[nH]c2cc(CCBr)ccc12: addition of hydrogen bromide to the C=C bond; -14.9; -4.3
C=Cc1ccc2c(Cl)c[nH]c2c1 + nitric acid (O[N+](=O)[O-]) = C=Cc1ccc2c(Cl)c([N+](=O)[O-])[nH]c2c1 + water (O): nitration of the aromatic ring with nitric acid; -26.9; -25.4
C=Cc1ccc2c(Cl)c[nH]c2c1 + hydrogen chloride (Cl) = ClCCc1ccc2c(Cl)c[nH]c2c1: addition of hydrogen chloride to the C=C bond; -12.7; -2.2
C=Cc1ccc2c(Cl)c[nH]c2c1 + water (O) = CC(O)c1ccc2c(Cl)c[nH]c2c1: addition of water to the C=C bond; -9.9; 1.4
C=Cc1ccc2c(Cl)c[nH]c2c1 + hydrogen chloride (Cl) = CC(Cl)c1ccc2c(Cl)c[nH]c2c1: addition of hydrogen chloride to the C=C bond; -14.0; -3.2
C=Cc1ccc2c(S)c[nH]c2c1 + hydrogen chloride (Cl) = CC(Cl)c1ccc2c(S)c[nH]c2c1: addition of hydrogen chloride to the C=C bond; -14.4; -3.5
C=Cc1ccc2c(S)c[nH]c2c1 + nitric acid (O[N+](=O)[O-]) = C=Cc1cc2[nH]cc(S)c2cc1[N+](=O)[O-] + water (O): nitration of the aromatic ring with nitric acid; -27.1; -25.5
C=Cc1ccc2c(S)c[nH]c2c1 + bromine (BrBr) = Sc1c[nH]c2cc(C(Br)CBr)ccc12: addition of bromine to the C=C bond; -27.1; -15.2
C=Cc1ccc2c(S)c[nH]c2c1 + hydrogen ([H][H]) = CCc1ccc2c(S)c[nH]c2c1: hydrogenation of the C=C bond; -28.1; -19.6
C=Cc1ccc2c(S)c[nH]c2c1 + water (O) = OCCc1ccc2c(S)c[nH]c2c1: addition of water to the C=C bond; -7.9; 3.5
C=Cc1ccc2c(S)c[nH]c2c1 + water (O) = CC(O)c1ccc2c(S)c[nH]c2c1: addition of water to the C=C bond; -10.2; 1.2
C=Cc1ccc2c(S)c[nH]c2c1 + hydrogen bromide (Br) = CC(Br)c1ccc2c(S)c[nH]c2c1: addition of hydrogen bromide to the C=C bond; -16.6; -5.6
C=Cc1ccc2c(S)c[nH]c2c1 + methane (C) = ethylene (C=C) + Cc1ccc2c(S)c[nH]c2c1: exchange of groups with methane; 7.0; 5.6
C=Cc1ccc2c(SC)c[nH]c2c1 + hydrogen bromide (Br) = CSc1c[nH]c2cc(CCBr)ccc12: addition of hydrogen bromide to the C=C bond; -15.0; -4.3
C=Cc1ccc2c(SC)c[nH]c2c1 + hydrogen chloride (Cl) = CSc1c[nH]c2cc(C(C)Cl)ccc12: addition of hydrogen chloride to the C=C bond; -14.1; -3.2
C=Cc1ccc2c(SC)c[nH]c2c1 + water (O) = CSc1c[nH]c2cc(C(C)O)ccc12: addition of water to the C=C bond; -9.9; 1.5
C=Cc1ccc2c(SC)c[nH]c2c1 + nitric acid (O[N+](=O)[O-]) = C=Cc1cc([N+](=O)[O-])c2c(SC)c[nH]c2c1 + water (O): nitration of the aromatic ring with nitric acid; -26.6; -24.6
C=Cc1ccc2c(SC)c[nH]c2c1 + hydrogen bromide (Br) = CSc1c[nH]c2cc(C(C)Br)ccc12: addition of hydrogen bromide to the C=C bond; -16.4; -5.3
C=Cc1ccc2c(SC)c[nH]c2c1 + hydrogen ([H][H]) = CCc1ccc2c(SC)c[nH]c2c1: hydrogenation of the C=C bond; -27.8; -19.3
C=Cc1ccc2c(SC)c[nH]c2c1 + chlorine (ClCl) = C=Cc1ccc2c(SCCl)c[nH]c2c1 + hydrogen chloride (Cl): chlorination of a saturated carbon; -27.7; -26.6
C=Cc1ccc2c(SC)c[nH]c2c1 + nitric acid (O[N+](=O)[O-]) = C=Cc1ccc2c(SC)c[nH]c2c1[N+](=O)[O-] + water (O): nitration of the aromatic ring with nitric acid; -29.5; -27.3